Bond dissociation enthalpy by substituent (calculated, gas phase, 298.15 K, ±0.4 kcal/mol)

substituent: molecule, product, bond dissociation enthalpy (kcal/mol)
- tert-butyl: CC(C)(C)CSCC(=O)O, CC(C)(C)C[S] + [CH2]C(=O)O, 67.8
- aminomethyl: NCCSCC(=O)O, NCC[S] + [CH2]C(=O)O, 67.9
- amino: NCSCC(=O)O, NC[S] + [CH2]C(=O)O, 69.4
- mercapto: O=C(O)CSCS, [CH2]C(=O)O + [S]CS, 69.6
- cyclopropyl: O=C(O)CSCC1CC1, [CH2]C(=O)O + [S]CC1CC1, 69.7
- acetyl: CC(=O)CSCC(=O)O, CC(=O)C[S] + [CH2]C(=O)O, 70.1
- ethynyl: C#CCSCC(=O)O, C#CC[S] + [CH2]C(=O)O, 70.2
- methylsulfonyl: CS(=O)(=O)CSCC(=O)O, CS(=O)(=O)C[S] + [CH2]C(=O)O, 71.6